# Conformers, calculated (isolated molecules, atoms numbered as in the SMILES, hydrogens last, ±0.4 kJ/mol)

## O=[N+]([O-])NC(=S)Nc1ccncc1

{"conformer": "1", "shape": "O1-N2-N4-C5 178°; N2-N4-C5-S6 -178°; N4-C5-N7-C8 -180°; C5-N7-C8-C9 0°; hydrogen bond N7-H···O3 1.81 Å", "relative_energy_kj_per_mol": 0.0}
{"conformer": "2", "shape": "O1-N2-N4-C5 -20°; N2-N4-C5-S6 -123°; N4-C5-N7-C8 14°; C5-N7-C8-C9 -156°", "relative_energy_kj_per_mol": 19.0}

19
O=[N+]([O-])NC(=S)Nc1ccncc1 conformer 1, 0.0 kJ/mol
O 4.59 -1.04 -0.18
N 3.39 -0.88 -0.26
O 2.67 -1.33 -1.14
N 2.84 -0.12 0.74
C 1.51 0.31 0.94
S 1.30 1.26 2.27
N 0.63 -0.12 0.04
C -0.75 0.10 -0.08
C -1.54 0.85 0.78
C -2.90 0.95 0.50
N -3.51 0.38 -0.53
C -2.73 -0.34 -1.35
C -1.37 -0.51 -1.17
H 3.52 0.21 1.40
H 1.03 -0.70 -0.69
H -1.12 1.35 1.64
H -3.53 1.54 1.16
H -3.23 -0.81 -2.19
H -0.80 -1.10 -1.87

19
O=[N+]([O-])NC(=S)Nc1ccncc1 conformer 2, 19.0 kJ/mol
O -1.55 -1.00 1.16
N -2.38 -0.44 0.48
O -3.43 -0.88 0.06
N -2.12 0.90 0.09
C -1.18 1.68 0.78
S -1.65 3.12 1.42
N 0.09 1.23 0.82
C 0.73 0.22 0.09
C 1.84 -0.39 0.65
C 2.52 -1.36 -0.08
N 2.16 -1.75 -1.31
C 1.09 -1.14 -1.84
C 0.35 -0.16 -1.20
H -3.01 1.36 -0.03
H 0.67 1.77 1.44
H 2.17 -0.14 1.65
H 3.38 -1.85 0.34
H 0.81 -1.46 -2.83
H -0.49 0.30 -1.70

## O=[N+]([O-])c1ccc(NC(=S)NC2CC2)cc1

{"conformer": "1", "shape": "O1-N2-C4-C5 0°; C6-C7-N8-C9 176°; C7-N8-C9-S10 -1°; N8-C9-N11-C12 11°; C9-N11-C12-C13 -78°", "relative_energy_kj_per_mol": 0.0}
{"conformer": "2", "shape": "O1-N2-C4-C5 -1°; C6-C7-N8-C9 -148°; C7-N8-C9-S10 -172°; N8-C9-N11-C12 175°; C9-N11-C12-C13 153°", "relative_energy_kj_per_mol": 2.8}
{"conformer": "3", "shape": "O1-N2-C4-C5 -178°; C6-C7-N8-C9 144°; C7-N8-C9-S10 173°; N8-C9-N11-C12 179°; C9-N11-C12-C13 80°", "relative_energy_kj_per_mol": 5.0}
{"conformer": "4", "shape": "O1-N2-C4-C5 178°; C6-C7-N8-C9 -162°; C7-N8-C9-S10 -145°; N8-C9-N11-C12 24°; C9-N11-C12-C13 114°", "relative_energy_kj_per_mol": 6.4}

## O=[N+]([O-])c1ccc(NC(=S)NCF)cc1

{"conformer": "1", "shape": "O1-N2-C4-C5 1°; C6-C7-N8-C9 154°; C7-N8-C9-S10 -7°; N8-C9-N11-C12 -14°; C9-N11-C12-F13 74°", "relative_energy_kj_per_mol": 0.0}
{"conformer": "2", "shape": "O1-N2-C4-C5 -2°; C6-C7-N8-C9 37°; C7-N8-C9-S10 -165°; N8-C9-N11-C12 -166°; C9-N11-C12-F13 92°", "relative_energy_kj_per_mol": 0.7}
{"conformer": "3", "shape": "O1-N2-C4-C5 -178°; C6-C7-N8-C9 143°; C7-N8-C9-S10 171°; N8-C9-N11-C12 -172°; C9-N11-C12-F13 83°", "relative_energy_kj_per_mol": 1.4}
{"conformer": "4", "shape": "O1-N2-C4-C5 178°; C6-C7-N8-C9 38°; C7-N8-C9-S10 2°; N8-C9-N11-C12 174°; C9-N11-C12-F13 -84°", "relative_energy_kj_per_mol": 8.0}